Calculated tautomers (isolated molecules, 298.15 K, from a machine-learned potential, ±2 kJ/mol)

tautomer A: tautomer B | ΔH (A to B) (kJ/mol) | ΔG (A to B) (kJ/mol)
O=CCC=CBr: OC=CC=CBr | 17.3 | 18.0
CCc1cccc(C(=O)NCF)c1: CCc1cccc(C(O)=NCF)c1 | 44.5 | 44.7
CC#CC(CO)CC(N)=O: CC#CC(C=C(N)O)CO | 99.9 | 97.1
CC#CC(CO)CC(N)=O: CC#CC(CO)CC(=N)O | 63.2 | 60.4
O=CC1CC(CO)CO1: OC=C1CC(CO)CO1 | 18.1 | 14.4
C=Cc1nc(C(F)(F)F)c[nH]1: C=Cc1ncc(C(F)(F)F)[nH]1 | 10.5 | 10.4
C=Cc1nc(C(F)(F)F)c[nH]1: CC=C1N=CC(C(F)(F)F)=N1 | 55.9 | 55.8
CCC1CCC([N+](=O)[O-])CC1: CCC1CCC(=[N+]([O-])O)CC1 | 51.4 | 51.1